# Bond dissociation enthalpy by substituent, calculated (gas phase, 298.15 K, from a machine-learned potential, ±0.6 kcal/mol)

| substituent | molecule | product | bond dissociation enthalpy (kcal/mol) |
| --- | --- | --- | --- |
| tert-butyl | CC(C)(C)c1ccc2cccc(Br)c2c1 | CC(C)(C)c1[c]cc2cccc(Br)c2c1 + [H] | 111.5 |
| aminomethyl | NCc1ccc2cccc(Br)c2c1 | NCc1[c]cc2cccc(Br)c2c1 + [H] | 112.9 |
| H | 1-bromonaphthalene (Brc1cccc2ccccc12) | Brc1cccc2c[c]ccc12 + [H] | 113.0 |
| acetoxy | CC(=O)Oc1ccc2cccc(Br)c2c1 | CC(=O)Oc1[c]cc2cccc(Br)c2c1 + [H] | 114.2 |
| hydroxy | Oc1ccc2cccc(Br)c2c1 | Oc1[c]cc2cccc(Br)c2c1 + [H] | 114.3 |
| trifluoromethyl | FC(F)(F)c1ccc2cccc(Br)c2c1 | FC(F)(F)c1[c]cc2cccc(Br)c2c1 + [H] | 114.5 |
| methylsulfonyl | CS(=O)(=O)c1ccc2cccc(Br)c2c1 | CS(=O)(=O)c1[c]cc2cccc(Br)c2c1 + [H] | 114.7 |
| formyl | O=Cc1ccc2cccc(Br)c2c1 | O=Cc1[c]cc2cccc(Br)c2c1 + [H] | 114.9 |